Distorted molecules: calculated positions (Å) and forces (eV/Å, ±0.009); atoms in the order of the SMILES, hydrogens last

**C=CC[C@H]1CC[C@H](S(C)(=O)=O)C1=O**

Energy above the relaxed shape: 0.15 eV

C1: at (-4.27, 0.76, 0.07); force (-0.04, 0.00, -0.04)
C2: at (-3.17, 0.78, 0.81); force (0.03, 0.00, 0.05)
C3: at (-1.84, 1.29, 0.35); force (0.00, -0.02, -0.01)
C4: at (-0.78, 0.20, 0.33); force (0.03, -0.04, 0.09)
C5: at (-0.99, -0.95, -0.66); force (0.88, -1.33, 3.04)
C6: at (0.39, -1.61, -0.75); force (0.00, -0.03, 0.06)
C7: at (1.38, -0.44, -0.67); force (0.00, -0.01, 0.01)
S8: at (2.79, -0.90, 0.33); force (0.03, 0.00, -0.01)
C9: at (3.87, 0.49, 0.23); force (-0.05, 0.02, 0.01)
O10: at (2.31, -1.01, 1.68); force (-0.01, 0.00, -0.01)
O11: at (3.42, -2.02, -0.29); force (0.00, 0.01, 0.00)
C12: at (0.60, 0.71, -0.03); force (0.01, 0.00, 0.00)
O13: at (1.01, 1.83, 0.11); force (0.00, 0.02, 0.00)
H14: at (-5.20, 0.37, 0.46); force (0.00, 0.00, 0.00)
H15: at (-4.27, 1.14, -0.94); force (0.00, 0.00, 0.01)
H16: at (-3.20, 0.39, 1.83); force (0.00, 0.01, -0.02)
H17: at (-1.94, 1.71, -0.66); force (-0.01, 0.01, 0.00)
H18: at (-1.49, 2.09, 1.00); force (0.00, 0.00, 0.00)
H19: at (-0.67, -0.23, 1.34); force (0.00, 0.02, 0.00)
H20: at (-1.76, -1.64, -0.35); force (0.04, -0.01, 0.07)
H21: at (-1.26, -0.57, -1.55); force (-0.97, 1.37, -3.23)
H22: at (0.54, -2.28, 0.10); force (0.01, 0.00, -0.01)
H23: at (0.53, -2.20, -1.66); force (0.00, 0.00, -0.01)
H24: at (1.77, -0.13, -1.64); force (0.00, 0.00, 0.00)
H25: at (3.34, 1.38, 0.55); force (0.01, -0.01, -0.01)
H26: at (4.70, 0.26, 0.89); force (0.03, -0.01, 0.02)
H27: at (4.21, 0.58, -0.80); force (0.01, 0.00, -0.01)

**O=[N+]([O-])/C=C/CC(F)F**

Energy above the relaxed shape: 3.87 eV

O1: at (1.31, -1.79, 2.16); force (0.11, -1.50, 0.30)
N2: at (1.75, -0.69, 2.02); force (-1.16, 4.56, -1.65)
O3: at (2.48, -0.02, 2.74); force (1.01, -0.93, 1.06)
C4: at (1.19, 0.25, 0.94); force (-6.67, -13.55, -1.20)
C5: at (0.34, -0.35, 0.02); force (0.16, -0.39, 1.28)
C6: at (-0.36, 0.31, -1.19); force (-0.06, 9.12, 13.80)
C7: at (-1.81, 0.42, -1.14); force (2.51, -4.78, 6.54)
F8: at (-2.01, -0.99, -1.11); force (-1.90, -0.16, -0.42)
F9: at (-2.32, 0.94, -2.10); force (-3.19, 2.83, -5.87)
H10: at (1.55, 1.05, 0.77); force (4.89, 10.31, -1.03)
H11: at (0.07, -1.43, 0.14); force (0.39, 1.07, 0.23)
H12: at (-0.05, 0.02, -1.94); force (4.71, -5.66, -12.70)
H13: at (0.10, 1.38, -1.15); force (-0.92, -1.09, -0.21)
H14: at (-2.23, 0.77, -0.19); force (0.12, 0.16, -0.13)

**CS/C(C)=C\CF**

Energy above the relaxed shape: 1.27 eV

C1: at (-2.10, 1.02, 0.70); force (-0.06, 0.03, -1.43)
S2: at (-0.41, 1.40, 0.18); force (-1.21, 2.00, -0.32)
C3: at (0.27, -0.13, 0.20); force (-0.26, -2.72, 2.01)
C4: at (-0.12, -1.07, 1.36); force (4.39, 3.55, 0.62)
C5: at (1.24, -0.53, -0.59); force (0.04, 3.79, -4.55)
C6: at (1.64, 0.30, -1.95); force (3.83, -3.70, 4.09)
F7: at (1.76, -0.56, -3.01); force (-0.50, -0.20, -0.29)
H8: at (-2.60, 0.28, 0.07); force (0.38, 0.04, 0.11)
H9: at (-2.14, 0.77, 1.70); force (0.10, -0.77, 1.66)
H10: at (-2.68, 1.92, 0.62); force (-0.23, 0.88, -0.32)
H11: at (0.54, -1.87, 1.28); force (0.94, -1.68, -0.10)
H12: at (0.18, -0.56, 2.33); force (-0.72, -0.44, -0.83)
H13: at (-1.05, -1.39, 1.39); force (-4.11, -1.09, 0.02)
H14: at (1.75, -1.40, -0.55); force (1.23, -2.70, 0.63)
H15: at (2.64, 0.74, -1.80); force (-0.58, -0.09, -0.09)
H16: at (0.96, 1.01, -2.05); force (-3.25, 3.12, -1.22)

**Cl[C@H]1C=N1**

Energy above the relaxed shape: 0.12 eV

Cl1: at (-0.55, 0.65, -1.84); force (-0.02, 0.33, -0.16)
C2: at (-0.15, -0.30, -0.43); force (0.14, -2.60, -0.99)
C3: at (0.38, 0.25, 0.76); force (2.52, 1.09, 0.34)
N4: at (-0.83, 0.00, 0.84); force (-2.16, -0.22, 0.64)
H5: at (-0.05, -1.40, -0.72); force (-0.04, 1.74, 0.44)
H6: at (1.18, 0.73, 1.33); force (-0.45, -0.34, -0.26)